## Computed bond lengths and angles (isolated molecules, atoms numbered as in the SMILES, hydrogens last)

### N[C@@H](CCBr)[C@H](C1CCCCC1)S(=O)(=O)c1cnc[nH]1

bond: length (Å)
N1-C2: 1.474
C2-C3: 1.536
C3-C4: 1.514
C4-Br5: 1.944
C2-C6: 1.542
C6-C7: 1.545
C7-C8: 1.533
C8-C9: 1.526
C9-C10: 1.525
C10-C11: 1.525
C11-C12: 1.526
C6-S13: 1.817
S13=O14: 1.432
S13=O15: 1.438
S13-C16: 1.730
C16:C17: 1.374
C17:N18: 1.366
N18:C19: 1.321
C19:N20: 1.349
C12-C7: 1.530
N20:C16: 1.372
N1-H21: 1.011
N1-H22: 1.012
C2-H23: 1.093
C3-H24: 1.088
C3-H25: 1.093
C4-H26: 1.086
C4-H27: 1.085
C6-H28: 1.096
C7-H29: 1.093
C8-H30: 1.093
C8-H31: 1.093
C9-H32: 1.091
C9-H33: 1.094
C10-H34: 1.095
C10-H35: 1.091
C11-H36: 1.094
C11-H37: 1.091
C12-H38: 1.094
C12-H39: 1.092
C17-H40: 1.075
C19-H41: 1.076
N20-H42: 1.020

angle: value (degrees)
N1-C2-C3: 111.1
N1-C2-C6: 113.1
C3-C2-C6: 112.4
C2-C3-C4: 113.9
C3-C4-Br5: 110.1
C2-C6-C7: 115.5
C2-C6-S13: 112.7
C7-C6-S13: 110.5
C6-C7-C8: 112.9
C6-C7-C12: 115.0
C8-C7-C12: 110.8
C7-C8-C9: 110.4
C8-C9-C10: 111.2
C9-C10-C11: 111.0

### N[C@@H](CC[C@@H]1CCCN[C@@H](B(O)O)[C@H]1F)c1nnncc1B(O)O

bond: length (Å)
N1-C2: 1.456
C2-C3: 1.532
C3-C4: 1.531
C4-C5: 1.533
C5-C6: 1.529
C6-C7: 1.527
C7-C8: 1.526
C8-N9: 1.459
N9-C10: 1.470
C10-B11: 1.590
B11-O12: 1.355
B11-O13: 1.362
C10-C14: 1.533
C14-F15: 1.408
C2-C16: 1.519
C16:N17: 1.341
N17:N18: 1.318
N18:N19: 1.322
N19:C20: 1.335
C20:C21: 1.391
C21-B22: 1.571
B22-O23: 1.362
B22-O24: 1.362
C14-C5: 1.526
C21:C16: 1.397
N1-H25: 1.012
N1-H26: 1.014
C2-H27: 1.088
C3-H28: 1.091
C3-H29: 1.094
C4-H30: 1.095
C4-H31: 1.092
C5-H32: 1.091
C6-H33: 1.092
C6-H34: 1.096
C7-H35: 1.093
C7-H36: 1.093
C8-H37: 1.091
C8-H38: 1.094
N9-H39: 1.014
C10-H40: 1.098
O12-H41: 0.969
O13-H42: 0.960
C14-H43: 1.091
C20-H44: 1.081
O23-H45: 0.958
O24-H46: 0.958

angle: value (degrees)
N1-C2-C3: 110.5
N1-C2-C16: 113.9
C3-C2-C16: 108.3
C2-C3-C4: 112.6
C3-C4-C5: 114.6
C4-C5-C6: 109.2
C4-C5-C14: 109.2
C6-C5-C14: 115.8
C5-C6-C7: 116.6
C6-C7-C8: 113.4
C7-C8-N9: 116.7
C8-N9-C10: 116.3
N9-C10-B11: 107.7
N9-C10-C14: 114.3

### N[C@@H](CC[C@@H]1CCCN[C@H](B(O)O)[C@H]1F)c1nnncc1B(O)O

bond: length (Å)
N1-C2: 1.462
C2-C3: 1.524
C3-C4: 1.527
C4-C5: 1.534
C5-C6: 1.529
C6-C7: 1.536
C7-C8: 1.526
C8-N9: 1.469
N9-C10: 1.472
C10-B11: 1.595
B11-O12: 1.372
B11-O13: 1.355
C10-C14: 1.530
C14-F15: 1.402
C2-C16: 1.519
C16:N17: 1.345
N17:N18: 1.321
N18:N19: 1.319
N19:C20: 1.336
C20:C21: 1.390
C21-B22: 1.576
B22-O23: 1.367
B22-O24: 1.358
C14-C5: 1.531
C21:C16: 1.401
N1-H25: 1.013
N1-H26: 1.012
C2-H27: 1.091
C3-H28: 1.092
C3-H29: 1.087
C4-H30: 1.092
C4-H31: 1.092
C5-H32: 1.094
C6-H33: 1.093
C6-H34: 1.092
C7-H35: 1.091
C7-H36: 1.091
C8-H37: 1.089
C8-H38: 1.098
N9-H39: 1.012
C10-H40: 1.100
O12-H41: 0.962
O13-H42: 0.966
C14-H43: 1.093
C20-H44: 1.081
O23-H45: 0.959
O24-H46: 0.963

angle: value (degrees)
N1-C2-C3: 108.9
N1-C2-C16: 112.9
C3-C2-C16: 114.0
C2-C3-C4: 115.6
C3-C4-C5: 110.8
C4-C5-C6: 111.7
C4-C5-C14: 112.3
C6-C5-C14: 110.1
C5-C6-C7: 115.4
C6-C7-C8: 115.5
C7-C8-N9: 112.2
C8-N9-C10: 117.4
N9-C10-B11: 106.9
N9-C10-C14: 110.2

### N[C@@H](CC[C@@H]1CCNC1)[C@@H]1CCc2ccncc2C1

bond: length (Å)
N1-C2: 1.465
C2-C3: 1.535
C3-C4: 1.524
C4-C5: 1.521
C5-C6: 1.548
C6-C7: 1.536
C7-N8: 1.462
N8-C9: 1.458
C2-C10: 1.530
C10-C11: 1.527
C11-C12: 1.524
C12-C13: 1.505
C13:C14: 1.394
C14:C15: 1.385
C15:N16: 1.338
N16:C17: 1.331
C17:C18: 1.397
C18-C19: 1.506
C9-C5: 1.528
C19-C10: 1.527
C18:C13: 1.394
N1-H20: 1.013
N1-H21: 1.012
C2-H22: 1.095
C3-H23: 1.093
C3-H24: 1.095
C4-H25: 1.095
C4-H26: 1.095
C5-H27: 1.092
C6-H28: 1.091
C6-H29: 1.088
C7-H30: 1.088
C7-H31: 1.098
N8-H32: 1.011
C9-H33: 1.089
C9-H34: 1.102
C10-H35: 1.098
C11-H36: 1.095
C11-H37: 1.090
C12-H38: 1.095
C12-H39: 1.091
C14-H40: 1.082
C15-H41: 1.082
C17-H42: 1.085
C19-H43: 1.088
C19-H44: 1.096

angle: value (degrees)
N1-C2-C3: 113.5
N1-C2-C10: 108.4
C3-C2-C10: 113.8
C2-C3-C4: 115.2
C3-C4-C5: 112.5
C4-C5-C6: 114.2
C4-C5-C9: 113.6
C6-C5-C9: 103.2
C5-C6-C7: 104.9
C6-C7-N8: 103.2
C7-N8-C9: 104.0
N8-C9-C5: 102.5
C2-C10-C11: 113.3
C2-C10-C19: 110.8

### N[C@@H](CC[C@@H]1CCNC1)[C@H]1CCc2ccncc2C1

bond: length (Å)
N1-C2: 1.465
C2-C3: 1.531
C3-C4: 1.528
C4-C5: 1.521
C5-C6: 1.546
C6-C7: 1.539
C7-N8: 1.464
N8-C9: 1.458
C2-C10: 1.533
C10-C11: 1.527
C11-C12: 1.521
C12-C13: 1.505
C13:C14: 1.395
C14:C15: 1.385
C15:N16: 1.338
N16:C17: 1.331
C17:C18: 1.397
C18-C19: 1.509
C9-C5: 1.526
C19-C10: 1.527
C18:C13: 1.394
N1-H20: 1.014
N1-H21: 1.012
C2-H22: 1.095
C3-H23: 1.092
C3-H24: 1.096
C4-H25: 1.093
C4-H26: 1.094
C5-H27: 1.092
C6-H28: 1.089
C6-H29: 1.090
C7-H30: 1.088
C7-H31: 1.097
N8-H32: 1.011
C9-H33: 1.102
C9-H34: 1.089
C10-H35: 1.099
C11-H36: 1.095
C11-H37: 1.088
C12-H38: 1.091
C12-H39: 1.094
C14-H40: 1.082
C15-H41: 1.082
C17-H42: 1.085
C19-H43: 1.097
C19-H44: 1.090

angle: value (degrees)
N1-C2-C3: 113.6
N1-C2-C10: 108.2
C3-C2-C10: 112.6
C2-C3-C4: 114.5
C3-C4-C5: 113.8
C4-C5-C6: 114.4
C4-C5-C9: 114.0
C6-C5-C9: 102.9
C5-C6-C7: 105.0
C6-C7-N8: 103.6
C7-N8-C9: 104.4
N8-C9-C5: 102.0
C2-C10-C11: 111.0
C2-C10-C19: 112.7

### N[C@@H](CCO)[C@@H]1CC[C@@H]1O

bond: length (Å)
N1-C2: 1.470
C2-C3: 1.524
C3-C4: 1.521
C4-O5: 1.412
C2-C6: 1.516
C6-C7: 1.548
C7-C8: 1.547
C8-C9: 1.542
C9-O10: 1.417
C9-C6: 1.554
N1-H11: 1.013
N1-H12: 1.014
C2-H13: 1.095
C3-H14: 1.093
C3-H15: 1.094
C4-H16: 1.089
C4-H17: 1.098
O5-H18: 0.969
C6-H19: 1.094
C7-H20: 1.087
C7-H21: 1.092
C8-H22: 1.088
C8-H23: 1.089
C9-H24: 1.087
O10-H25: 0.960

angle: value (degrees)
N1-C2-C3: 110.3
N1-C2-C6: 112.7
C3-C2-C6: 111.3
C2-C3-C4: 113.5
C3-C4-O5: 113.0
C2-C6-C7: 119.0
C2-C6-C9: 118.0
C7-C6-C9: 88.8
C6-C7-C8: 88.6
C7-C8-C9: 89.3
C8-C9-O10: 114.6
C8-C9-C6: 88.6
O10-C9-C6: 114.7